A relaxed molecule, calculated positions (Å). Atoms in no particular order

atom x y z
C1 -1.024 0.543 0.259
H2 -2.780 2.428 -0.196
O3 -1.975 0.223 0.921
C4 2.402 -0.511 -0.526
H5 2.376 -1.557 -0.222
O6 -0.806 1.780 -0.193
C7 0.230 -1.632 1.799
O8 1.278 0.199 -0.032
H9 3.275 -0.029 -0.097
H10 -0.090 0.171 -2.310
H11 -1.497 3.671 -0.247
H12 0.222 -2.667 2.126
H13 -0.539 -1.077 2.331
C14 -0.236 -0.729 -1.718
H15 -1.262 -1.075 -1.823
C16 -1.809 2.729 0.189
O17 -0.038 -1.666 0.403
H18 2.461 -0.452 -1.614
H19 0.424 -1.519 -2.068
H20 -1.863 2.804 1.271
H21 1.206 -1.193 1.999
C22 0.047 -0.439 -0.253

Bonds of each atom but hydrogen, with their lengths:
C1: O3 1.202, O6 1.335, C22 1.541
O3: C1 1.202
C4: H5 1.090, O8 1.418, H9 1.086, H18 1.091
O6: C1 1.335, C16 1.433
C7: H12 1.085, H13 1.087, O17 1.422, H21 1.089
O8: C4 1.418, C22 1.404
C14: H10 1.087, H15 1.088, H19 1.087, C22 1.520
C16: H2 1.087, O6 1.433, H11 1.084, H20 1.086
O17: C7 1.422, C22 1.394
C22: C1 1.541, O8 1.404, C14 1.520, O17 1.394

Double bond: C1=O3

SMILES: COC(=O)C(C)(OC)OC

Atoms in the order of the SMILES: C16, O6, C1, O3, C22, C14, O17, C7, O8, C4